**Computed conformers (gas phase, atoms numbered as in the SMILES, hydrogens last, machine-learned potential, ±0.4 kJ/mol)**

C=C[C@@H](CCl)OC(=O)COC(F)(F)F:

conformer,shape,relative energy (kJ/mol)
1,C1-C2-C3-C4 126°; C2-C3-C4-Cl5 -177°; C2-C3-O6-C7 91°; C3-O6-C7-O8 0°; O6-C7-C9-O10 179°,0.00
2,C1-C2-C3-C4 -116°; C2-C3-C4-Cl5 -174°; C2-C3-O6-C7 118°; C3-O6-C7-O8 -5°; O6-C7-C9-O10 14°,0.54
3,C1-C2-C3-C4 127°; C2-C3-C4-Cl5 -175°; C2-C3-O6-C7 89°; C3-O6-C7-O8 1°; O6-C7-C9-O10 -178°,0.57
4,C1-C2-C3-C4 115°; C2-C3-C4-Cl5 60°; C2-C3-O6-C7 159°; C3-O6-C7-O8 -1°; O6-C7-C9-O10 176°,0.84
5,C1-C2-C3-C4 114°; C2-C3-C4-Cl5 60°; C2-C3-O6-C7 160°; C3-O6-C7-O8 0°; O6-C7-C9-O10 -175°,0.95

C=C[C@@H](CCl)OC(=O)COc1ccccc1:

conformer,shape,relative energy (kJ/mol)
1,C1-C2-C3-C4 122°; C2-C3-C4-Cl5 -176°; C2-C3-O6-C7 87°; C3-O6-C7-O8 7°; O6-C7-C9-O10 25°,0.00
2,C1-C2-C3-C4 -125°; C2-C3-C4-Cl5 63°; C2-C3-O6-C7 161°; C3-O6-C7-O8 -3°; O6-C7-C9-O10 -156°,2.36
3,C1-C2-C3-C4 117°; C2-C3-C4-Cl5 60°; C2-C3-O6-C7 157°; C3-O6-C7-O8 3°; O6-C7-C9-O10 26°,3.67
4,C1-C2-C3-C4 115°; C2-C3-C4-Cl5 61°; C2-C3-O6-C7 160°; C3-O6-C7-O8 -1°; O6-C7-C9-O10 -179°,7.69

C=C[C@@H](CCl)OC(=O)CP(C)C:

conformer,shape,relative energy (kJ/mol)
1,C1-C2-C3-C4 115°; C2-C3-C4-Cl5 59°; C2-C3-O6-C7 155°; C3-O6-C7-O8 2°; O6-C7-C9-P10 96°,0.00
2,C1-C2-C3-C4 -110°; C2-C3-C4-Cl5 -172°; C2-C3-O6-C7 90°; C3-O6-C7-O8 2°; O6-C7-C9-P10 88°,1.55
3,C1-C2-C3-C4 125°; C2-C3-C4-Cl5 -175°; C2-C3-O6-C7 85°; C3-O6-C7-O8 3°; O6-C7-C9-P10 89°,3.61
4,C1-C2-C3-C4 114°; C2-C3-C4-Cl5 59°; C2-C3-O6-C7 158°; C3-O6-C7-O8 -1°; O6-C7-C9-P10 -78°,3.71
5,C1-C2-C3-C4 -2°; C2-C3-C4-Cl5 -175°; C2-C3-O6-C7 82°; C3-O6-C7-O8 -3°; O6-C7-C9-P10 94°,4.53

C=C[C@@H](CCl)OC(=O)C[SiH3]:

conformer,shape,relative energy (kJ/mol)
1,C1-C2-C3-C4 113°; C2-C3-C4-Cl5 62°; C2-C3-O6-C7 162°; C3-O6-C7-O8 -2°; O6-C7-C9-Si10 -73°,0.00
2,C1-C2-C3-C4 126°; C2-C3-C4-Cl5 -176°; C2-C3-O6-C7 88°; C3-O6-C7-O8 3°; O6-C7-C9-Si10 88°,0.27
3,C1-C2-C3-C4 -118°; C2-C3-C4-Cl5 -174°; C2-C3-O6-C7 120°; C3-O6-C7-O8 -6°; O6-C7-C9-Si10 -79°,0.31
4,C1-C2-C3-C4 115°; C2-C3-C4-Cl5 60°; C2-C3-O6-C7 158°; C3-O6-C7-O8 1°; O6-C7-C9-Si10 91°,1.23
5,C1-C2-C3-C4 133°; C2-C3-C4-Cl5 -64°; C2-C3-O6-C7 86°; C3-O6-C7-O8 5°; O6-C7-C9-Si10 93°,2.33

C=C[C@@H](CCl)OC(=O)Cc1ccc(C#N)cc1:

conformer,shape,relative energy (kJ/mol)
1,C1-C2-C3-C4 124°; C2-C3-C4-Cl5 -177°; C2-C3-O6-C7 85°; C3-O6-C7-O8 3°; O6-C7-C9-C10 74°,0.00
2,C1-C2-C3-C4 116°; C2-C3-C4-Cl5 -179°; C2-C3-O6-C7 121°; C3-O6-C7-O8 -8°; O6-C7-C9-C10 -75°,0.40
3,C1-C2-C3-C4 116°; C2-C3-C4-Cl5 60°; C2-C3-O6-C7 159°; C3-O6-C7-O8 3°; O6-C7-C9-C10 85°,1.38
4,C1-C2-C3-C4 -131°; C2-C3-C4-Cl5 62°; C2-C3-O6-C7 155°; C3-O6-C7-O8 1°; O6-C7-C9-C10 72°,2.36
5,C1-C2-C3-C4 119°; C2-C3-C4-Cl5 -67°; C2-C3-O6-C7 157°; C3-O6-C7-O8 -2°; O6-C7-C9-C10 -78°,2.62

C=C[C@@H](CCl)OC(C)=O:

conformer,shape,relative energy (kJ/mol)
1,C1-C2-C3-C4 126°; C2-C3-C4-Cl5 -176°; C2-C3-O6-C7 89°; C3-O6-C7-C8 -179°,0.00
2,C1-C2-C3-C4 114°; C2-C3-C4-Cl5 61°; C2-C3-O6-C7 160°; C3-O6-C7-C8 180°,0.23
3,C1-C2-C3-C4 -123°; C2-C3-C4-Cl5 62°; C2-C3-O6-C7 158°; C3-O6-C7-C8 180°,1.52
4,C1-C2-C3-C4 2°; C2-C3-C4-Cl5 -176°; C2-C3-O6-C7 86°; C3-O6-C7-C8 178°,4.45
5,C1-C2-C3-C4 9°; C2-C3-C4-Cl5 66°; C2-C3-O6-C7 156°; C3-O6-C7-C8 179°,5.16